## Computed reaction enthalpies from bond strengths (gas phase, 298.15 K, bond dissociation enthalpies in kcal/mol, ±0.6 kcal/mol)

CC(C)N1CCOC(N(C)C)C1 + hydrogen chloride (Cl) -> chloromethane (CCl) + CCN1CCOC(N(C)C)C1
Broken: C-C in CC(C)N1CCOC(N(C)C)C1 81.3, Cl-H in hydrogen chloride (Cl) 103.0
Formed: C-Cl in chloromethane (CCl) 83.6, C-H in CCN1CCOC(N(C)C)C1 92.5
ΔH = 184.3 - 176.1 = 8.2 kcal/mol